Computed deprotonation enthalpies (gas phase, 298.15 K, from a machine-learned potential, ±0.02 eV)

COP(=O)(O)OCC(F)F:

ion formed,atom,deprotonation enthalpy (eV)
COP(=O)([O-])OCC(F)F,O,13.954

CP(C)C1COC(=O)C1:

ion formed,atom,deprotonation enthalpy (eV)
CP(C)C1[CH-]C(=O)OC1,C,15.688

CCOC1CCNN1:

ion formed,atom,deprotonation enthalpy (eV)
CCOC1CCN[N-]1,N,16.462
CCOC1CC[N-]N1,N,16.824

C#CCC=CNC(C=C)SC:

ion formed,atom,deprotonation enthalpy (eV)
C#CCC=C[N-]C(C=C)SC,N,15.403
[C-]#CCC=CNC(C=C)SC,C,15.865

CC(C)(C)CC(=O)C=C[Si](C)(C)C:

ion formed,atom,deprotonation enthalpy (eV)
CC(C)(C)[CH-]C(=O)C=C[Si](C)(C)C,C,15.400

CC#CC(CSC)OC(C)=O:

ion formed,atom,deprotonation enthalpy (eV)
[CH2-]C(=O)OC(C#CC)CSC,C,15.854

CC(=O)CN(C)C(=O)CO:

ion formed,atom,deprotonation enthalpy (eV)
CC(=O)[CH-]N(C)C(=O)CO,C,15.038
[CH2-]C(=O)CN(C)C(=O)CO,C,15.122
CC(=O)CN(C)C(=O)C[O-],O,15.572
CC(=O)CN(C)C(=O)[CH-]O,C,15.839